Calculated positions (bohr) and forces (hartree/bohr, ±0.00018), a distorted molecule. Atoms in the order of the SMILES, hydrogens last

# CON(CCl)C(=O)O

Energy above the relaxed shape: 0.0402 hartree

Positions:
C1 1.461 3.506 -0.519
O2 1.324 0.877 -1.346
N3 -0.127 -0.597 0.378
C4 1.460 -2.423 1.561
Cl5 2.515 -4.913 -0.694
C6 -2.421 -1.033 -0.380
O7 -3.751 -2.820 0.719
O8 -3.367 0.665 -1.988
H9 -0.397 4.178 -0.424
H10 2.732 4.420 -1.951
H11 2.369 3.772 1.517
H12 0.293 -3.569 2.877
H13 3.228 -1.703 2.466
H14 -5.245 0.035 -2.162

Forces:
C1 0.0493 -0.0166 0.0257
O2 0.0054 0.0138 0.0130
N3 0.0906 0.0279 0.0008
C4 -0.0062 -0.0364 0.0094
Cl5 -0.0023 0.0157 0.0085
C6 -0.1136 -0.0834 0.0502
O7 0.0492 0.0732 -0.0549
O8 -0.0577 -0.0308 -0.0038
H9 -0.0241 0.0181 -0.0045
H10 -0.0185 -0.0071 0.0145
H11 -0.0155 -0.0122 -0.0424
H12 0.0089 0.0151 -0.0071
H13 -0.0227 0.0024 -0.0142
H14 0.0572 0.0203 0.0048